**Computed enthalpies of isomers (isolated molecules, 298.15 K, machine-learned potential, ±0.2 kcal/mol)**

C7H13NOS

isomer: relative enthalpy (kcal/mol)
CC#C[C@H](CN)C[S@@](C)=O: 0.7
CC#C[C@H](CN)C[S@](C)=O: 0.0

C11H18N5O3PS

CP(C)[C@H]1COC[C@H](S(=O)(=O)c2nnn[nH]2)C[C@H](C#N)C1: 2.1
CP(C)[C@H]1COC[C@H](S(=O)(=O)c2nnn[nH]2)C[C@@H](C#N)C1: 1.9
CP(C)[C@H]1COC[C@@H](S(=O)(=O)c2nnn[nH]2)C[C@@H](C#N)C1: 0.7
CP(C)[C@H]1COC[C@@H](S(=O)(=O)c2nnn[nH]2)C[C@H](C#N)C1: 0.0

C9H12O3

C=C[C@H](O/C=C\C(C)=O)C(C)=O: 3.0
C=C[C@H](O/C=C/C(C)=O)C(C)=O: 0.0

C7H7N

C#CC/C(C#C)=N\C: 3.9
C#CC/C(C#C)=N/C: 0.0